**Bond dissociation enthalpies, calculated (isolated molecules, 298.15 K, ±0.5 kcal/mol)**

**CSC1CC(Cc2ccccc2)CO1**

bond: radicals formed; bond dissociation enthalpy (kcal/mol)
C-S: C[S] + [CH]1CC(Cc2ccccc2)CO1; 70.5
C-S: methyl radical, [CH3] + [S]C1CC(Cc2ccccc2)CO1; 75.2
C-C: CSC1C[CH]CO1 + benzyl radical, [CH2]c1ccccc1; 76.2
C-H: CSC1CC([CH]c2ccccc2)CO1 + hydrogen atom, [H]; 88.6
C-H: CS[C]1CC(Cc2ccccc2)CO1 + hydrogen atom, [H]; 91.9
C-H: [CH2]SC1CC(Cc2ccccc2)CO1 + hydrogen atom, [H]; 94.6
C-H: CSC1CC(Cc2ccccc2)[CH]O1 + hydrogen atom, [H]; 94.8
C-H: CSC1C[C](Cc2ccccc2)CO1 + hydrogen atom, [H]; 96.9
C-H: CSC1[CH]C(Cc2ccccc2)CO1 + hydrogen atom, [H]; 97.8
C-C: [CH2]C1COC(SC)C1 + phenyl radical, [c]1ccccc1; 103.7
C-H: CSC1CC(Cc2[c]cccc2)CO1 + hydrogen atom, [H]; 112.3
C-H: CSC1CC(Cc2c[c]ccc2)CO1 + hydrogen atom, [H]; 112.5
C-H: CSC1CC(Cc2cc[c]cc2)CO1 + hydrogen atom, [H]; 112.9

**CSC1CC(Cl)CO1**

C-S: C[S] + ClC1C[CH]OC1; 70.5
C-S: methyl radical, [CH3] + [S]C1CC(Cl)CO1; 75.7
C-Cl: CSC1C[CH]CO1 + chlorine atom, [Cl]; 82.6
C-H: CSC1CC(Cl)[CH]O1 + hydrogen atom, [H]; 92.1
C-H: CS[C]1CC(Cl)CO1 + hydrogen atom, [H]; 92.4
C-H: [CH2]SC1CC(Cl)CO1 + hydrogen atom, [H]; 94.9
C-H: CSC1C[C](Cl)CO1 + hydrogen atom, [H]; 96.6
C-H: CSC1[CH]C(Cl)CO1 + hydrogen atom, [H]; 97.2

**CSC1CC(F)CO1**

C-S: C[S] + FC1C[CH]OC1; 70.9
C-S: methyl radical, [CH3] + FC1COC([S])C1; 75.7
C-H: CS[C]1CC(F)CO1 + hydrogen atom, [H]; 92.4
C-H: CSC1CC(F)[CH]O1 + hydrogen atom, [H]; 94.1
C-H: [CH2]SC1CC(F)CO1 + hydrogen atom, [H]; 94.8
C-H: CSC1[CH]C(F)CO1 + hydrogen atom, [H]; 99.2
C-H: CSC1C[C](F)CO1 + hydrogen atom, [H]; 100.9
C-F: CSC1C[CH]CO1 + fluorine atom, [F]; 112.6

**CSC1CC(NC(C)=O)CO1**

C-S: C[S] + CC(=O)NC1C[CH]OC1; 71.0
C-S: methyl radical, [CH3] + CC(=O)NC1COC([S])C1; 75.4
C-C: CSC1CC(N[C]=O)CO1 + methyl radical, [CH3]; 88.7
C-H: CS[C]1CC(NC(C)=O)CO1 + hydrogen atom, [H]; 91.7
C-H: CSC1CC(NC(C)=O)[CH]O1 + hydrogen atom, [H]; 94.3
C-H: CSC1C[C](NC(C)=O)CO1 + hydrogen atom, [H]; 94.8
C-H: [CH2]SC1CC(NC(C)=O)CO1 + hydrogen atom, [H]; 95.0
C-N: CSC1C[CH]CO1 + CC([NH])=O; 95.1
C-N: CSC1CC([NH])CO1 + acetyl radical, C[C]=O; 96.7
C-H: [CH2]C(=O)NC1COC(SC)C1 + hydrogen atom, [H]; 98.4
C-H: CSC1[CH]C(NC(C)=O)CO1 + hydrogen atom, [H]; 99.4
N-H: CSC1CC([N]C(C)=O)CO1 + hydrogen atom, [H]; 108.2

**CSC1CC(O)CO1**

C-S: C[S] + OC1C[CH]OC1; 70.7
C-S: methyl radical, [CH3] + OC1COC([S])C1; 75.8
C-H: CS[C]1CC(O)CO1 + hydrogen atom, [H]; 92.3
C-H: CSC1CC(O)[CH]O1 + hydrogen atom, [H]; 94.0
C-O: CSC1C[CH]CO1 + hydroxyl radical, [OH]; 95.0
C-H: [CH2]SC1CC(O)CO1 + hydrogen atom, [H]; 95.0
C-H: CSC1C[C](O)CO1 + hydrogen atom, [H]; 97.8
C-H: CSC1[CH]C(O)CO1 + hydrogen atom, [H]; 99.2
O-H: CSC1CC([O])CO1 + hydrogen atom, [H]; 106.8

**CSC1CC(OC(C)=O)CO1**

C-S: C[S] + CC(=O)OC1C[CH]OC1; 70.6
C-S: methyl radical, [CH3] + CC(=O)OC1COC([S])C1; 75.5
C-O: CSC1C[CH]CO1 + CC([O])=O; 88.5
C-H: CS[C]1CC(OC(C)=O)CO1 + hydrogen atom, [H]; 92.2
C-C: CSC1CC(O[C]=O)CO1 + methyl radical, [CH3]; 94.5
C-H: CSC1CC(OC(C)=O)[CH]O1 + hydrogen atom, [H]; 94.5
C-H: [CH2]SC1CC(OC(C)=O)CO1 + hydrogen atom, [H]; 94.8
C-H: [CH2]C(=O)OC1COC(SC)C1 + hydrogen atom, [H]; 98.5
C-H: CSC1[CH]C(OC(C)=O)CO1 + hydrogen atom, [H]; 99.2
C-H: CSC1C[C](OC(C)=O)CO1 + hydrogen atom, [H]; 99.3
C-O: CSC1CC([O])CO1 + acetyl radical, C[C]=O; 100.4

**CSC1CC(S(C)(=O)=O)CO1**

C-S: CSC1C[CH]CO1 + C[S](=O)=O; 70.4
C-S: C[S] + CS(=O)(=O)C1C[CH]OC1; 70.8
C-S: CSC1CC([S](=O)=O)CO1 + methyl radical, [CH3]; 72.0
C-S: methyl radical, [CH3] + CS(=O)(=O)C1COC([S])C1; 75.9
C-H: CS[C]1CC(S(C)(=O)=O)CO1 + hydrogen atom, [H]; 91.7
C-H: CSC1CC(S(C)(=O)=O)[CH]O1 + hydrogen atom, [H]; 94.9
C-H: [CH2]SC1CC(S(C)(=O)=O)CO1 + hydrogen atom, [H]; 95.6
C-H: CSC1[CH]C(S(C)(=O)=O)CO1 + hydrogen atom, [H]; 96.9
C-H: CSC1C[C](S(C)(=O)=O)CO1 + hydrogen atom, [H]; 98.1
C-H: [CH2]S(=O)(=O)C1COC(SC)C1 + hydrogen atom, [H]; 104.9

**CSC1CC(c2ccccc2)CO1**

C-S: C[S] + [CH]1CC(c2ccccc2)CO1; 71.0
C-S: methyl radical, [CH3] + [S]C1CC(c2ccccc2)CO1; 75.4
C-H: CSC1C[C](c2ccccc2)CO1 + hydrogen atom, [H]; 87.5
C-H: CS[C]1CC(c2ccccc2)CO1 + hydrogen atom, [H]; 92.3
C-H: CSC1CC(c2ccccc2)[CH]O1 + hydrogen atom, [H]; 94.9
C-H: [CH2]SC1CC(c2ccccc2)CO1 + hydrogen atom, [H]; 95.0
C-H: CSC1[CH]C(c2ccccc2)CO1 + hydrogen atom, [H]; 97.4
C-C: CSC1C[CH]CO1 + phenyl radical, [c]1ccccc1; 101.2
C-H: CSC1CC(c2c[c]ccc2)CO1 + hydrogen atom, [H]; 112.6
C-H: CSC1CC(c2[c]cccc2)CO1 + hydrogen atom, [H]; 112.6
C-H: CSC1CC(c2cc[c]cc2)CO1 + hydrogen atom, [H]; 113.0